## Bond dissociation enthalpies (computed, gas phase, 298.15 K, some bonds left out, ±0.5 kcal/mol)

### CN1CCOC([N+](=O)[O-])C1

bond	radicals formed	bond dissociation enthalpy (kcal/mol)
C-N	CN1C[CH]OCC1 + O=[N+][O-]	60.6
C-N	methyl radical ([CH3]) + O=[N+]([O-])C1C[N]CCO1	82.1
C-H	CN1[CH]COC([N+](=O)[O-])C1 + hydrogen atom ([H])	94.0
C-H	[CH2]N1CCOC([N+](=O)[O-])C1 + hydrogen atom ([H])	94.0
C-H	CN1C[CH]OC([N+](=O)[O-])C1 + hydrogen atom ([H])	98.9

### C#CC(C)CCO

bond	radicals formed	bond dissociation enthalpy (kcal/mol)
C-C	C#C[CH]CCO + methyl radical ([CH3])	77.6
C-C	C#C[CH]C + [CH2]CO	78.4
C-H	C#C[C](C)CCO + hydrogen atom ([H])	85.9
C-C	C#CC([CH2])C + [CH2]O	88.3
C-H	C#CC(C)C[CH]O + hydrogen atom ([H])	94.3
C-O	C#CC(C)C[CH2] + hydroxyl radical ([OH])	94.6
C-H	C#CC(C)[CH]CO + hydrogen atom ([H])	100.6
C-H	C#CC([CH2])CCO + hydrogen atom ([H])	102.7
O-H	C#CC(C)CC[O] + hydrogen atom ([H])	104.9
C-C	[C]#C + C[CH]CCO	124.1
C-H	[C]#CC(C)CCO + hydrogen atom ([H])	132.8

### CC(=O)Nc1cnc(C#CN2CCCNC2)nc1

bond	radicals formed	bond dissociation enthalpy (kcal/mol)
C-N	acetyl radical (C[C]=O) + [NH]c1cnc(C#CN2CCCNC2)nc1	80.2
C-C	methyl radical ([CH3]) + O=[C]Nc1cnc(C#CN2CCCNC2)nc1	88.7
C-H	CC(=O)Nc1cnc(C#CN2[CH]NCCC2)nc1 + hydrogen atom ([H])	91.8
C-H	CC(=O)Nc1cnc(C#CN2[CH]CCNC2)nc1 + hydrogen atom ([H])	93.1
N-H	CC(=O)[N]c1cnc(C#CN2CCCNC2)nc1 + hydrogen atom ([H])	93.7
C-H	CC(=O)Nc1cnc(C#CN2CC[CH]NC2)nc1 + hydrogen atom ([H])	95.0
C-H	[CH2]C(=O)Nc1cnc(C#CN2CCCNC2)nc1 + hydrogen atom ([H])	97.8
N-H	CC(=O)Nc1cnc(C#CN2CCC[N]C2)nc1 + hydrogen atom ([H])	98.5
C-H	CC(=O)Nc1cnc(C#CN2C[CH]CNC2)nc1 + hydrogen atom ([H])	100.7
C-H	CC(=O)Nc1[c]nc(C#CN2CCCNC2)nc1 + hydrogen atom ([H])	104.2
C-N	CC([NH])=O + C(#CN1CCCNC1)c1nc[c]cn1	110.0
C-C	CC(=O)Nc1cn[c]nc1 + [C]#CN1CCCNC1	116.4
C-N	[C]#Cc1ncc(NC(C)=O)cn1 + C1C[N]CNC1	118.7

### Nc1cc([N+](=O)[O-])on1

bond	radicals formed	bond dissociation enthalpy (kcal/mol)
C-N	Nc1c[c]on1 + O=[N+][O-]	70.0
N-H	[NH]c1cc([N+](=O)[O-])on1 + hydrogen atom ([H])	96.8
C-N	amino radical ([NH2]) + O=[N+]([O-])c1c[c]no1	111.9
C-H	Nc1[c]c([N+](=O)[O-])on1 + hydrogen atom ([H])	122.8

### CCC1CCCC(N(C)C)C1

bond	radicals formed	bond dissociation enthalpy (kcal/mol)
C-N	CCC1CCCC([N]C)C1 + methyl radical ([CH3])	76.3
C-N	CCC1C[CH]CCC1 + C[N]C	77.4
C-C	ethyl radical ([CH2]C) + CN(C)C1C[CH]CCC1	87.7
C-C	methyl radical ([CH3]) + [CH2]C1CCCC(N(C)C)C1	89.4
C-H	[CH2]N(C)C1CCCC(CC)C1 + hydrogen atom ([H])	90.9
C-H	CCC1CCC[C](N(C)C)C1 + hydrogen atom ([H])	92.0
C-H	CC[C]1CCCC(N(C)C)C1 + hydrogen atom ([H])	97.3
C-H	CCC1[CH]C(N(C)C)CCC1 + hydrogen atom ([H])	98.6
C-H	C[CH]C1CCCC(N(C)C)C1 + hydrogen atom ([H])	98.7
C-H	CCC1CC[CH]C(N(C)C)C1 + hydrogen atom ([H])	98.8
C-H	CCC1C[CH]CC(N(C)C)C1 + hydrogen atom ([H])	98.8
C-H	CCC1[CH]CCC(N(C)C)C1 + hydrogen atom ([H])	99.1
C-H	[CH2]CC1CCCC(N(C)C)C1 + hydrogen atom ([H])	100.8

### COC(=O)c1cnc(O)nc1

bond	radicals formed	bond dissociation enthalpy (kcal/mol)
C-O	methyl radical ([CH3]) + [O]C(=O)c1cnc(O)nc1	89.5
C-H	[CH2]OC(=O)c1cnc(O)nc1 + hydrogen atom ([H])	99.6
C-O	methoxy radical (C[O]) + O=[C]c1cnc(O)nc1	101.3
O-H	COC(=O)c1cnc([O])nc1 + hydrogen atom ([H])	105.2
C-H	COC(=O)c1[c]nc(O)nc1 + hydrogen atom ([H])	108.1
C-C	CO[C]=O + Oc1nc[c]cn1	110.5
C-O	COC(=O)c1cn[c]nc1 + hydroxyl radical ([OH])	119.3

### CN(C)c1nc2ccc(-c3ccccc3)cc2[nH]1

bond	radicals formed	bond dissociation enthalpy (kcal/mol)
C-N	methyl radical ([CH3]) + C[N]c1nc2ccc(-c3ccccc3)cc2[nH]1	67.6
N-H	CN(C)C1=Nc2ccc(-c3ccccc3)cc2[N]1 + hydrogen atom ([H])	82.4
C-H	[CH2]N(C)c1nc2ccc(-c3ccccc3)cc2[nH]1 + hydrogen atom ([H])	91.2
C-N	C[N]C + [c]1nc2ccc(-c3ccccc3)cc2[nH]1	104.2
C-H	CN(C)c1nc2ccc(-c3c[c]ccc3)cc2[nH]1 + hydrogen atom ([H])	112.3
C-H	CN(C)c1nc2ccc(-c3[c]cccc3)cc2[nH]1 + hydrogen atom ([H])	112.4
C-H	CN(C)c1nc2c[c]c(-c3ccccc3)cc2[nH]1 + hydrogen atom ([H])	112.7
C-H	CN(C)c1nc2ccc(-c3cc[c]cc3)cc2[nH]1 + hydrogen atom ([H])	112.8
C-H	CN(C)c1nc2ccc(-c3ccccc3)[c]c2[nH]1 + hydrogen atom ([H])	113.2
C-H	CN(C)c1nc2[c]cc(-c3ccccc3)cc2[nH]1 + hydrogen atom ([H])	114.3
C-C	CN(C)c1nc2cc[c]cc2[nH]1 + phenyl radical ([c]1ccccc1)	118.5

### N#Cc1ccc(C=C=O)cc1

bond	radicals formed	bond dissociation enthalpy (kcal/mol)
C-H	N#Cc1ccc([C]=C=O)cc1 + hydrogen atom ([H])	98.1
C-C	N#Cc1cc[c]cc1 + [CH]=C=O	109.0
C-H	N#Cc1c[c]c(C=C=O)cc1 + hydrogen atom ([H])	113.4
C-H	N#Cc1[c]cc(C=C=O)cc1 + hydrogen atom ([H])	114.5
C-C	[C]#N + O=C=Cc1cc[c]cc1	134.7